**Enthalpies of isomers (computed, gas phase, 298.15 K, ±1.9 kJ/mol)**

**C16H29N3O2**

isomer	ΔH relative to the lowest isomer listed (kJ/mol)
CN(C)[C@]12CCCC[C@]1(NC(=O)C1CCCC1)NCOC2	19.4
CN(C)[C@]12CCCC[C@@]1(NC(=O)C1CCCC1)NCOC2	0.0

**C10H13NO3**

isomer	ΔH relative to the lowest isomer listed (kJ/mol)
COC(=O)c1cccc(NCCO)c1	45.4
COc1ccc(C[C@H](N)C(=O)O)cc1	22.3
CC(=O)CCN(C=O)Cc1ccco1	99.5
Cc1ccc(N[C@H](CO)C(=O)O)cc1	0.0